## Bond dissociation enthalpies, computed (gas phase, 298.15 K, from a machine-learned potential, ±0.5 kcal/mol)

### CC1=CCCC1

bond,radicals formed,bond dissociation enthalpy (kcal/mol)
C-C,[CH3] + [C]1=CCCC1,105.8
C-H,[CH2]C1=CCCC1 + [H],87.5
C-H,CC1=[C]CCC1 + [H],114.0
C-H,CC1=C[CH]CC1 + [H],84.4
C-H,CC1=CC[CH]C1 + [H],96.6
C-H,CC1=CCC[CH]1 + [H],85.3

### CC1=CCCC1C#N

bond,radicals formed,bond dissociation enthalpy (kcal/mol)
C-C,[CH3] + N#CC1[C]=CCC1,108.5
C-C,CC1=CCC[CH]1 + [C]#N,106.4
C-H,[CH2]C1=CCCC1C#N + [H],88.1
C-H,CC1=[C]CCC1C#N + [H],114.4
C-H,CC1=C[CH]CC1C#N + [H],85.2
C-H,CC1=CC[CH]C1C#N + [H],98.4
C-H,CC1=CCC[C]1C#N + [H],78.5

### CC1C=CCC1

bond,radicals formed,bond dissociation enthalpy (kcal/mol)
C-C,[CH3] + [CH]1C=CCC1,73.9
C-H,[CH2]C1C=CCC1 + [H],101.6
C-H,C[C]1C=CCC1 + [H],82.1
C-H,CC1[C]=CCC1 + [H],113.8
C-H,CC1C=[C]CC1 + [H],113.5
C-H,CC1C=C[CH]C1 + [H],84.5
C-H,CC1[CH]CC=C1 + [H],97.1

### CCC1=CCCC1

bond,radicals formed,bond dissociation enthalpy (kcal/mol)
C-C,[CH3] + [CH2]C1=CCCC1,75.2
C-C,[CH2]C + [C]1=CCCC1,104.6
C-H,[CH2]CC1=CCCC1 + [H],101.9
C-H,C[CH]C1=CCCC1 + [H],85.3
C-H,CCC1=[C]CCC1 + [H],113.8
C-H,CCC1=C[CH]CC1 + [H],84.5
C-H,CCC1=CC[CH]C1 + [H],96.7
C-H,CCC1=CCC[CH]1 + [H],85.5

### CN(C)C1=CCCC1F

bond,radicals formed,bond dissociation enthalpy (kcal/mol)
C-N,[CH3] + C[N]C1=CCCC1F,69.9
C-N,C[N]C + FC1[C]=CCC1,100.4
C-F,CN(C)C1=CCC[CH]1 + [F],101.9
C-H,[CH2]N(C)C1=CCCC1F + [H],91.2
C-H,CN(C)C1=[C]CCC1F + [H],114.5
C-H,CN(C)C1=C[CH]CC1F + [H],83.6
C-H,CN(C)C1=CC[CH]C1F + [H],98.4
C-H,CN(C)C1=CCC[C]1F + [H],90.6

### COC(=O)C1=CCCC1

bond,radicals formed,bond dissociation enthalpy (kcal/mol)
C-O,[CH3] + [O]C(=O)C1=CCCC1,87.3
C-O,C[O] + O=[C]C1=CCCC1,99.4
C-C,CO[C]=O + [C]1=CCCC1,109.8
C-H,[CH2]OC(=O)C1=CCCC1 + [H],98.9
C-H,COC(=O)C1=[C]CCC1 + [H],114.8
C-H,COC(=O)C1=C[CH]CC1 + [H],80.9
C-H,COC(=O)C1=CC[CH]C1 + [H],96.8
C-H,COC(=O)C1=CCC[CH]1 + [H],86.1

### COC(=O)C1C=CCC1

bond,radicals formed,bond dissociation enthalpy (kcal/mol)
C-O,[CH3] + [O]C(=O)C1C=CCC1,87.7
C-O,C[O] + O=[C]C1C=CCC1,100.1
C-C,CO[C]=O + [CH]1C=CCC1,77.9
C-H,[CH2]OC(=O)C1C=CCC1 + [H],99.3
C-H,COC(=O)[C]1C=CCC1 + [H],78.6
C-H,COC(=O)C1[C]=CCC1 + [H],114.9
C-H,COC(=O)C1C=[C]CC1 + [H],113.8
C-H,COC(=O)C1C=C[CH]C1 + [H],84.6
C-H,COC(=O)C1[CH]CC=C1 + [H],98.5

### COC1=CCCC1SC

bond,radicals formed,bond dissociation enthalpy (kcal/mol)
C-O,[CH3] + CSC1CCC=C1[O],58.2
C-O,C[O] + CSC1[C]=CCC1,105.7
C-S,COC1=CCC[CH]1 + C[S],60.3
C-S,COC1=CCCC1[S] + [CH3],74.4
C-H,[CH2]OC1=CCCC1SC + [H],98.4
C-H,COC1=[C]CCC1SC + [H],114.8
C-H,COC1=C[CH]CC1SC + [H],85.3
C-H,COC1=CC[CH]C1SC + [H],96.0
C-H,COC1=CCC[C]1SC + [H],83.3
C-H,[CH2]SC1CCC=C1OC + [H],93.4